## Reaction enthalpies from bond strengths (computed, gas phase, 298.15 K, bond dissociation enthalpies in kcal/mol, from a machine-learned potential, ±0.6 kcal/mol)

CC(=O)C(C)CCO + hydrogen sulfide (S) → CC(S)CCO + acetaldehyde (CC=O)
Broken: C-C in CC(=O)C(C)CCO 83.3, S-H in hydrogen sulfide (S) 90.9
Formed: C-S in CC(S)CCO 74.5, C-H in acetaldehyde (CC=O) 89.1
ΔH = 174.2 - 163.6 = 10.6 kcal/mol

CC(=O)SCc1ccc(C)cc1 + hydrogen ([H][H]) → CSC(C)=O + toluene (Cc1ccccc1)
Broken: C-C in CC(=O)SCc1ccc(C)cc1 97.6, H-H in hydrogen ([H][H]) 104.1
Formed: C-H in CSC(C)=O 95.6, C-H in toluene (Cc1ccccc1) 112.9
ΔH = 201.7 - 208.5 = -6.8 kcal/mol

C=CC(CC(C=C)N(C)C)C(=C)C + hydrogen ([H][H]) → ethylene (C=C) + C=CC(CCN(C)C)C(=C)C
Broken: C-C in C=CC(CC(C=C)N(C)C)C(=C)C 92.3, H-H in hydrogen ([H][H]) 104.1
Formed: C-H in ethylene (C=C) 110.5, C-H in C=CC(CCN(C)C)C(=C)C 92.6
ΔH = 196.4 - 203.1 = -6.7 kcal/mol

CC(=NO)c1ccc(C(F)(F)F)cc1 + hydrogen chloride (Cl) → CC(Cl)=NO + trifluoromethylbenzene (FC(F)(F)c1ccccc1)
Broken: C-C in CC(=NO)c1ccc(C(F)(F)F)cc1 110.0, Cl-H in hydrogen chloride (Cl) 103.0
Formed: C-Cl in CC(Cl)=NO 90.2, C-H in trifluoromethylbenzene (FC(F)(F)c1ccccc1) 113.1
ΔH = 213.0 - 203.3 = 9.7 kcal/mol